## Electron affinities of radicals, calculated (gas phase, 298.15 K, machine-learned potential, ±0.4 kcal/mol)

| radical | anion | electron affinity (kcal/mol) |
| --- | --- | --- |
| CO[SiH2][O] | CO[SiH2][O-] | 79.0 |